Geometry, calculated (gas phase, Å, at the energy minimum)

24
C10H13N
C 0.1102 -1.7558 2.0268
H 1.5438 -2.5987 3.3827
H -0.6104 2.7656 -2.9031
H 2.8053 -0.4857 3.6436
C -0.0263 1.8852 -3.1634
H -2.2117 0.1296 0.6540
H -0.4408 -2.6809 1.9166
H -1.7222 0.6970 -3.7271
H -2.0097 -1.6228 0.5172
C -1.0671 -0.4790 -1.0097
H 0.8285 1.8323 -2.4901
H 0.0891 1.4484 0.9517
H -0.3998 -1.2486 -1.4189
C 1.9366 -0.5240 3.0019
C 1.5223 0.6151 2.3173
C 0.4081 0.5649 1.4900
H -0.2908 -0.2548 -3.3087
C -0.8773 0.6329 -3.0405
N -1.4127 0.5312 -1.6927
H 2.0690 1.5411 2.4272
H 0.3435 1.9994 -4.1813
C -0.3123 -0.6215 1.3390
C -1.5034 -0.6615 0.4125
C 1.2282 -1.7096 2.8551

Structure: CC/N=C/Cc1ccccc1